Calculated bond dissociation enthalpies (gas phase, 298.15 K, ±2 kJ/mol)

**CC(C)c1ccccn1**

| bond | radicals formed | bond dissociation enthalpy (kJ/mol) |
| --- | --- | --- |
| C-H | CC(C)c1cc[c]cn1 + [H] | 475 |
| C-H | CC(C)c1[c]cccn1 + [H] | 472 |
| C-H | CC(C)c1c[c]ccn1 + [H] | 467 |
| C-H | CC(C)c1ccc[c]n1 + [H] | 447 |
| C-H | [CH2]C(C)c1ccccn1 + [H] | 428 |
| C-C | C[CH]C + [c]1ccccn1 | 409 |
| C-H | C[C](C)c1ccccn1 + [H] | 362 |
| C-C | [CH3] + C[CH]c1ccccn1 | 323 |

**CC(C)c1cccnc1**

| bond | radicals formed | bond dissociation enthalpy (kJ/mol) |
| --- | --- | --- |
| C-H | CC(C)c1c[c]cnc1 + [H] | 472 |
| C-H | CC(C)c1[c]ccnc1 + [H] | 466 |
| C-H | CC(C)c1cc[c]nc1 + [H] | 449 |
| C-H | CC(C)c1[c]nccc1 + [H] | 445 |
| C-H | [CH2]C(C)c1cccnc1 + [H] | 425 |
| C-C | C[CH]C + [c]1cccnc1 | 424 |
| C-H | C[C](C)c1cccnc1 + [H] | 365 |
| C-C | [CH3] + C[CH]c1cccnc1 | 321 |

**CC(C)c1cccnc1CCO**

| bond | radicals formed | bond dissociation enthalpy (kJ/mol) |
| --- | --- | --- |
| C-H | CC(C)c1c[c]cnc1CCO + [H] | 475 |
| C-H | CC(C)c1[c]ccnc1CCO + [H] | 464 |
| C-H | CC(C)c1cc[c]nc1CCO + [H] | 451 |
| O-H | CC(C)c1cccnc1CC[O] + [H] | 449 |
| C-H | [CH2]C(C)c1cccnc1CCO + [H] | 425 |
| C-C | C[CH]C + OCCc1[c]cccn1 | 420 |
| C-C | CC(C)c1[c]nccc1 + [CH2]CO | 419 |
| C-O | [CH2]Cc1ncccc1C(C)C + [OH] | 407 |
| C-H | CC(C)c1cccnc1C[CH]O + [H] | 394 |
| C-H | C[C](C)c1cccnc1CCO + [H] | 377 |
| C-H | CC(C)c1cccnc1[CH]CO + [H] | 376 |
| C-C | [CH2]c1ncccc1C(C)C + [CH2]O | 332 |
| C-C | [CH3] + C[CH]c1cccnc1CCO | 318 |

**CC(C)c1cccnc1CCl**

| bond | radicals formed | bond dissociation enthalpy (kJ/mol) |
| --- | --- | --- |
| C-H | CC(C)c1c[c]cnc1CCl + [H] | 474 |
| C-H | CC(C)c1[c]ccnc1CCl + [H] | 466 |
| C-H | CC(C)c1cc[c]nc1CCl + [H] | 451 |
| C-H | [CH2]C(C)c1cccnc1CCl + [H] | 426 |
| C-C | C[CH]C + ClCc1[c]cccn1 | 424 |
| C-C | CC(C)c1[c]nccc1 + [CH2]Cl | 399 |
| C-H | C[C](C)c1cccnc1CCl + [H] | 380 |
| C-H | CC(C)c1cccnc1[CH]Cl + [H] | 377 |
| C-C | [CH3] + C[CH]c1cccnc1CCl | 320 |
| C-Cl | [CH2]c1ncccc1C(C)C + [Cl] | 309 |